# Computed electron affinities of radicals (gas phase, 298.15 K, from a machine-learned potential, ±1.8 kJ/mol)

{"radical": "[C]#CC=CCS", "anion": "[C-]#CC=CCS", "electron_affinity_kj_per_mol": 319}
{"radical": "C#CC=CC[S]", "anion": "C#CC=CC[S-]", "electron_affinity_kj_per_mol": 224}